**Conformers of 2-acetoxypyridine (CC(=O)Oc1ccccn1) (computed, gas phase, atoms numbered as in the SMILES, hydrogens last, machine-learned potential, ±0.1 kcal/mol)**

conformer: shape, relative energy (kcal/mol)
1: C1-C2-O4-C5 -178°; C2-O4-C5-C6 -71°, 0.00
2: C1-C2-O4-C5 -23°; C2-O4-C5-C6 138°, 2.53